Conformers of O=C(CC(F)F)C(O)O (calculated, gas phase, atoms numbered as in the SMILES, hydrogens last, ±0.004 eV)

conformer	shape	ΔE (eV)
1	O1-C2-C3-C4 -19°; C2-C3-C4-F5 172°; O1-C2-C7-O8 2°; C2-C7-O8-H14 -16°; C2-C7-O9-H15 175°; hydrogen bond O8-H···O1 2.06 Å	0.000
2	O1-C2-C3-C4 -11°; C2-C3-C4-F5 170°; O1-C2-C7-O8 115°; C2-C7-O8-H14 -172°; C2-C7-O9-H15 21°; hydrogen bond O9-H···O1 2.08 Å	0.021
3	O1-C2-C3-C4 -18°; C2-C3-C4-F5 173°; O1-C2-C7-O8 -5°; C2-C7-O8-H14 7°; C2-C7-O9-H15 -80°; hydrogen bond O8-H···O1 2.00 Å	0.031
4	O1-C2-C3-C4 110°; C2-C3-C4-F5 -53°; O1-C2-C7-O8 4°; C2-C7-O8-H14 -6°; C2-C7-O9-H15 78°; hydrogen bond O8-H···O1 1.99 Å	0.066